## Conformers of C=C[C@@H]1N[C@H]1C(N)=O, calculated (gas phase, atoms numbered as in the SMILES, hydrogens last, from a machine-learned potential, ±0.4 kJ/mol)

conformer  shape                                                                                   relative energy (kJ/mol)
1          C1-C2-C3-N4 -153°; N4-C5-C6-N7 -161°; C5-C6-N7-H15 -7°; hydrogen bond N4-H···O8 2.29 Å  0.00
2          C1-C2-C3-N4 -14°; N4-C5-C6-N7 8°; C5-C6-N7-H15 -176°                                    4.21
3          C1-C2-C3-N4 97°; N4-C5-C6-N7 8°; C5-C6-N7-H15 -13°                                      6.24